Bond dissociation enthalpy by substituent (calculated, isolated molecules, 298.15 K, ±0.5 kcal/mol)

substituent  molecule                         product                                  bond dissociation enthalpy (kcal/mol)
phenyl       O=[N+]([O-])c1nccc(-c2ccccc2)n1  O=[N+]([O-])c1nc[c]c(-c2ccccc2)n1 + [H]  114.1
acetoxy      CC(=O)Oc1ccnc([N+](=O)[O-])n1    CC(=O)Oc1[c]cnc([N+](=O)[O-])n1 + [H]    115.3
amino        Nc1ccnc([N+](=O)[O-])n1          Nc1[c]cnc([N+](=O)[O-])n1 + [H]          115.4
hydroxy      O=[N+]([O-])c1nccc(O)n1          O=[N+]([O-])c1nc[c]c(O)n1 + [H]          117.3
acetyl       CC(=O)c1ccnc([N+](=O)[O-])n1     CC(=O)c1[c]cnc([N+](=O)[O-])n1 + [H]     117.6